# Computed conformers (gas phase, atoms numbered as in the SMILES, hydrogens last, machine-learned potential, ±0.1 kcal/mol)

## Br[C@@H]1C[C@@H]1/C=C\C1CCC1

conformer: shape | ΔE (kcal/mol)
- 1: C3-C4-C5-C6 148°; C5-C6-C7-C8 79° | 0.00
- 2: C3-C4-C5-C6 63°; C5-C6-C7-C8 130° | 0.16
- 3: C3-C4-C5-C6 150°; C5-C6-C7-C8 128° | 0.30
- 4: C3-C4-C5-C6 60°; C5-C6-C7-C8 135° | 1.23
- 5: C3-C4-C5-C6 71°; C5-C6-C7-C8 70° | 1.37

## Br[C@@H]1C[C@H]1/C=C/C1CCC1

- 1: C3-C4-C5-C6 -15°; C5-C6-C7-C8 130° | 0.00
- 2: C3-C4-C5-C6 -19°; C5-C6-C7-C8 -8° | 0.42
- 3: C3-C4-C5-C6 92°; C5-C6-C7-C8 -130° | 0.52
- 4: C3-C4-C5-C6 97°; C5-C6-C7-C8 10° | 0.94
- 5: C3-C4-C5-C6 51°; C5-C6-C7-C8 -130° | 2.07

## CSC[P@@H]c1ccncc1

- 1: C1-S2-C3-P4 72°; S2-C3-P4-C5 83°; C3-P4-C5-C6 99° | 0.00
- 2: C1-S2-C3-P4 -179°; S2-C3-P4-C5 -54°; C3-P4-C5-C6 99° | 0.09
- 3: C1-S2-C3-P4 -73°; S2-C3-P4-C5 -172°; C3-P4-C5-C6 -89° | 0.17
- 4: C1-S2-C3-P4 81°; S2-C3-P4-C5 -163°; C3-P4-C5-C6 -77° | 0.90
- 5: C1-S2-C3-P4 -171°; S2-C3-P4-C5 86°; C3-P4-C5-C6 98° | 1.22

## CS(=O)(=O)CCCCOS(=O)(=O)O

- 1: C1-S2-C5-C6 167°; S2-C5-C6-C7 -152°; C5-C6-C7-C8 56°; C6-C7-C8-O9 46°; C7-C8-O9-S10 -138°; hydrogen bond O13-H···O3 1.69 Å | 0.00
- 2: C1-S2-C5-C6 -88°; S2-C5-C6-C7 78°; C5-C6-C7-C8 -152°; C6-C7-C8-O9 53°; C7-C8-O9-S10 85°; hydrogen bond O13-H···O4 1.70 Å | 2.21
- 3: C1-S2-C5-C6 171°; S2-C5-C6-C7 61°; C5-C6-C7-C8 51°; C6-C7-C8-O9 59°; C7-C8-O9-S10 -144° | 4.82
- 4: C1-S2-C5-C6 68°; S2-C5-C6-C7 177°; C5-C6-C7-C8 67°; C6-C7-C8-O9 65°; C7-C8-O9-S10 -122° | 5.69
- 5: C1-S2-C5-C6 -171°; S2-C5-C6-C7 -60°; C5-C6-C7-C8 -51°; C6-C7-C8-O9 -57°; C7-C8-O9-S10 149° | 6.08